Calculated bond strengths (isolated molecules, 298.15 K, ±0.03 eV)

COC(=O)c1cccc(C(=O)NCSC)c1:

{"bond": "C-S", "radicals_formed": "[CH2]NC(=O)c1cccc(C(=O)OC)c1 + C[S]", "bond_dissociation_enthalpy_ev": 2.910}
{"bond": "C-S", "radicals_formed": "COC(=O)c1cccc(C(=O)NC[S])c1 + [CH3]", "bond_dissociation_enthalpy_ev": 3.262}
{"bond": "C-O", "radicals_formed": "[CH3] + CSCNC(=O)c1cccc(C([O])=O)c1", "bond_dissociation_enthalpy_ev": 3.832}
{"bond": "C-N", "radicals_formed": "COC(=O)c1cccc(C([NH])=O)c1 + [CH2]SC", "bond_dissociation_enthalpy_ev": 3.834}
{"bond": "C-H", "radicals_formed": "COC(=O)c1cccc(C(=O)N[CH]SC)c1 + [H]", "bond_dissociation_enthalpy_ev": 3.951}
{"bond": "C-H", "radicals_formed": "[CH2]SCNC(=O)c1cccc(C(=O)OC)c1 + [H]", "bond_dissociation_enthalpy_ev": 4.099}
{"bond": "C-N", "radicals_formed": "COC(=O)c1cccc([C]=O)c1 + CSC[NH]", "bond_dissociation_enthalpy_ev": 4.216}
{"bond": "C-H", "radicals_formed": "[CH2]OC(=O)c1cccc(C(=O)NCSC)c1 + [H]", "bond_dissociation_enthalpy_ev": 4.308}
{"bond": "C-O", "radicals_formed": "C[O] + CSCNC(=O)c1cccc([C]=O)c1", "bond_dissociation_enthalpy_ev": 4.388}
{"bond": "C-C", "radicals_formed": "COC(=O)c1c[c]ccc1 + CSCN[C]=O", "bond_dissociation_enthalpy_ev": 4.415}
{"bond": "N-H", "radicals_formed": "COC(=O)c1cccc(C(=O)[N]CSC)c1 + [H]", "bond_dissociation_enthalpy_ev": 4.611}
{"bond": "C-C", "radicals_formed": "CO[C]=O + CSCNC(=O)c1c[c]ccc1", "bond_dissociation_enthalpy_ev": 4.687}
{"bond": "C-H", "radicals_formed": "COC(=O)c1cc[c]c(C(=O)NCSC)c1 + [H]", "bond_dissociation_enthalpy_ev": 4.836}
{"bond": "C-H", "radicals_formed": "COC(=O)c1[c]c(C(=O)NCSC)ccc1 + [H]", "bond_dissociation_enthalpy_ev": 4.892}
{"bond": "C-H", "radicals_formed": "COC(=O)c1c[c]cc(C(=O)NCSC)c1 + [H]", "bond_dissociation_enthalpy_ev": 4.906}
{"bond": "C-H", "radicals_formed": "COC(=O)c1[c]ccc(C(=O)NCSC)c1 + [H]", "bond_dissociation_enthalpy_ev": 4.943}

COC(=O)c1cccc(C(=O)NC[N+](=O)[O-])c1:

{"bond": "C-N", "radicals_formed": "[CH2]NC(=O)c1cccc(C(=O)OC)c1 + O=[N+][O-]", "bond_dissociation_enthalpy_ev": 2.378}
{"bond": "C-H", "radicals_formed": "COC(=O)c1cccc(C(=O)N[CH][N+](=O)[O-])c1 + [H]", "bond_dissociation_enthalpy_ev": 3.832}
{"bond": "C-O", "radicals_formed": "[CH3] + [O]C(=O)c1cccc(C(=O)NC[N+](=O)[O-])c1", "bond_dissociation_enthalpy_ev": 3.850}
{"bond": "C-N", "radicals_formed": "COC(=O)c1cccc(C([NH])=O)c1 + [CH2][N+](=O)[O-]", "bond_dissociation_enthalpy_ev": 4.161}
{"bond": "C-N", "radicals_formed": "COC(=O)c1cccc([C]=O)c1 + [NH]C[N+](=O)[O-]", "bond_dissociation_enthalpy_ev": 4.173}
{"bond": "C-H", "radicals_formed": "[CH2]OC(=O)c1cccc(C(=O)NC[N+](=O)[O-])c1 + [H]", "bond_dissociation_enthalpy_ev": 4.313}
{"bond": "C-O", "radicals_formed": "C[O] + O=[C]c1cccc(C(=O)NC[N+](=O)[O-])c1", "bond_dissociation_enthalpy_ev": 4.402}
{"bond": "C-C", "radicals_formed": "COC(=O)c1c[c]ccc1 + O=[C]NC[N+](=O)[O-]", "bond_dissociation_enthalpy_ev": 4.521}
{"bond": "C-C", "radicals_formed": "CO[C]=O + O=C(NC[N+](=O)[O-])c1c[c]ccc1", "bond_dissociation_enthalpy_ev": 4.696}
{"bond": "N-H", "radicals_formed": "COC(=O)c1cccc(C(=O)[N]C[N+](=O)[O-])c1 + [H]", "bond_dissociation_enthalpy_ev": 4.777}
{"bond": "C-H", "radicals_formed": "COC(=O)c1cc[c]c(C(=O)NC[N+](=O)[O-])c1 + [H]", "bond_dissociation_enthalpy_ev": 4.855}
{"bond": "C-H", "radicals_formed": "COC(=O)c1[c]c(C(=O)NC[N+](=O)[O-])ccc1 + [H]", "bond_dissociation_enthalpy_ev": 4.868}
{"bond": "C-H", "radicals_formed": "COC(=O)c1c[c]cc(C(=O)NC[N+](=O)[O-])c1 + [H]", "bond_dissociation_enthalpy_ev": 4.917}
{"bond": "C-H", "radicals_formed": "COC(=O)c1[c]ccc(C(=O)NC[N+](=O)[O-])c1 + [H]", "bond_dissociation_enthalpy_ev": 4.947}

COCNC(=O)c1cccc(-c2ccccc2)c1:

{"bond": "C-O", "radicals_formed": "C[O] + [CH2]NC(=O)c1cccc(-c2ccccc2)c1", "bond_dissociation_enthalpy_ev": 3.565}
{"bond": "C-O", "radicals_formed": "[CH3] + [O]CNC(=O)c1cccc(-c2ccccc2)c1", "bond_dissociation_enthalpy_ev": 3.668}
{"bond": "C-H", "radicals_formed": "CO[CH]NC(=O)c1cccc(-c2ccccc2)c1 + [H]", "bond_dissociation_enthalpy_ev": 4.084}
{"bond": "C-N", "radicals_formed": "[CH2]OC + [NH]C(=O)c1cccc(-c2ccccc2)c1", "bond_dissociation_enthalpy_ev": 4.106}
{"bond": "C-N", "radicals_formed": "COC[NH] + O=[C]c1cccc(-c2ccccc2)c1", "bond_dissociation_enthalpy_ev": 4.196}
{"bond": "C-H", "radicals_formed": "[CH2]OCNC(=O)c1cccc(-c2ccccc2)c1 + [H]", "bond_dissociation_enthalpy_ev": 4.198}
{"bond": "C-C", "radicals_formed": "COCN[C]=O + [c]1cccc(-c2ccccc2)c1", "bond_dissociation_enthalpy_ev": 4.381}
{"bond": "N-H", "radicals_formed": "COC[N]C(=O)c1cccc(-c2ccccc2)c1 + [H]", "bond_dissociation_enthalpy_ev": 4.650}
{"bond": "C-H", "radicals_formed": "COCNC(=O)c1[c]c(-c2ccccc2)ccc1 + [H]", "bond_dissociation_enthalpy_ev": 4.791}
{"bond": "C-H", "radicals_formed": "COCNC(=O)c1[c]ccc(-c2ccccc2)c1 + [H]", "bond_dissociation_enthalpy_ev": 4.812}
{"bond": "C-H", "radicals_formed": "COCNC(=O)c1cccc(-c2[c]cccc2)c1 + [H]", "bond_dissociation_enthalpy_ev": 4.883}
{"bond": "C-H", "radicals_formed": "COCNC(=O)c1cccc(-c2c[c]ccc2)c1 + [H]", "bond_dissociation_enthalpy_ev": 4.887}
{"bond": "C-H", "radicals_formed": "COCNC(=O)c1c[c]cc(-c2ccccc2)c1 + [H]", "bond_dissociation_enthalpy_ev": 4.892}
{"bond": "C-H", "radicals_formed": "COCNC(=O)c1cc[c]c(-c2ccccc2)c1 + [H]", "bond_dissociation_enthalpy_ev": 4.892}
{"bond": "C-H", "radicals_formed": "COCNC(=O)c1cccc(-c2cc[c]cc2)c1 + [H]", "bond_dissociation_enthalpy_ev": 4.903}
{"bond": "C-C", "radicals_formed": "COCNC(=O)c1c[c]ccc1 + [c]1ccccc1", "bond_dissociation_enthalpy_ev": 5.130}

COCNC(=O)c1cccc(Br)c1:

{"bond": "C-Br", "radicals_formed": "COCNC(=O)c1c[c]ccc1 + [Br]", "bond_dissociation_enthalpy_ev": 3.553}
{"bond": "C-O", "radicals_formed": "C[O] + [CH2]NC(=O)c1cccc(Br)c1", "bond_dissociation_enthalpy_ev": 3.569}
{"bond": "C-O", "radicals_formed": "[CH3] + [O]CNC(=O)c1cccc(Br)c1", "bond_dissociation_enthalpy_ev": 3.675}
{"bond": "C-H", "radicals_formed": "CO[CH]NC(=O)c1cccc(Br)c1 + [H]", "bond_dissociation_enthalpy_ev": 4.085}
{"bond": "C-N", "radicals_formed": "[CH2]OC + [NH]C(=O)c1cccc(Br)c1", "bond_dissociation_enthalpy_ev": 4.120}
{"bond": "C-H", "radicals_formed": "[CH2]OCNC(=O)c1cccc(Br)c1 + [H]", "bond_dissociation_enthalpy_ev": 4.212}
{"bond": "C-N", "radicals_formed": "COC[NH] + O=[C]c1cccc(Br)c1", "bond_dissociation_enthalpy_ev": 4.213}
{"bond": "C-C", "radicals_formed": "COCN[C]=O + Brc1c[c]ccc1", "bond_dissociation_enthalpy_ev": 4.363}
{"bond": "N-H", "radicals_formed": "COC[N]C(=O)c1cccc(Br)c1 + [H]", "bond_dissociation_enthalpy_ev": 4.665}
{"bond": "C-H", "radicals_formed": "COCNC(=O)c1[c]ccc(Br)c1 + [H]", "bond_dissociation_enthalpy_ev": 4.836}
{"bond": "C-H", "radicals_formed": "COCNC(=O)c1[c]c(Br)ccc1 + [H]", "bond_dissociation_enthalpy_ev": 4.858}
{"bond": "C-H", "radicals_formed": "COCNC(=O)c1c[c]cc(Br)c1 + [H]", "bond_dissociation_enthalpy_ev": 4.899}
{"bond": "C-H", "radicals_formed": "COCNC(=O)c1cc[c]c(Br)c1 + [H]", "bond_dissociation_enthalpy_ev": 4.955}

COCNC(=O)c1cccc(C#N)c1:

{"bond": "C-O", "radicals_formed": "C[O] + [CH2]NC(=O)c1cccc(C#N)c1", "bond_dissociation_enthalpy_ev": 3.562}
{"bond": "C-O", "radicals_formed": "[CH3] + N#Cc1cccc(C(=O)NC[O])c1", "bond_dissociation_enthalpy_ev": 3.671}
{"bond": "C-H", "radicals_formed": "CO[CH]NC(=O)c1cccc(C#N)c1 + [H]", "bond_dissociation_enthalpy_ev": 4.073}
{"bond": "C-N", "radicals_formed": "[CH2]OC + N#Cc1cccc(C([NH])=O)c1", "bond_dissociation_enthalpy_ev": 4.121}
{"bond": "C-H", "radicals_formed": "[CH2]OCNC(=O)c1cccc(C#N)c1 + [H]", "bond_dissociation_enthalpy_ev": 4.210}
{"bond": "C-N", "radicals_formed": "COC[NH] + N#Cc1cccc([C]=O)c1", "bond_dissociation_enthalpy_ev": 4.230}
{"bond": "C-C", "radicals_formed": "COCN[C]=O + N#Cc1c[c]ccc1", "bond_dissociation_enthalpy_ev": 4.364}
{"bond": "N-H", "radicals_formed": "COC[N]C(=O)c1cccc(C#N)c1 + [H]", "bond_dissociation_enthalpy_ev": 4.665}
{"bond": "C-H", "radicals_formed": "COCNC(=O)c1[c]ccc(C#N)c1 + [H]", "bond_dissociation_enthalpy_ev": 4.830}
{"bond": "C-H", "radicals_formed": "COCNC(=O)c1[c]c(C#N)ccc1 + [H]", "bond_dissociation_enthalpy_ev": 4.876}
{"bond": "C-H", "radicals_formed": "COCNC(=O)c1c[c]cc(C#N)c1 + [H]", "bond_dissociation_enthalpy_ev": 4.925}
{"bond": "C-H", "radicals_formed": "COCNC(=O)c1cc[c]c(C#N)c1 + [H]", "bond_dissociation_enthalpy_ev": 4.978}
{"bond": "C-C", "radicals_formed": "COCNC(=O)c1c[c]ccc1 + [C]#N", "bond_dissociation_enthalpy_ev": 5.764}

COCNC(=O)c1cccc(C(=O)OC)c1:

{"bond": "C-O", "radicals_formed": "C[O] + [CH2]NC(=O)c1cccc(C(=O)OC)c1", "bond_dissociation_enthalpy_ev": 3.556}
{"bond": "C-O", "radicals_formed": "[CH3] + COC(=O)c1cccc(C(=O)NC[O])c1", "bond_dissociation_enthalpy_ev": 3.672}
{"bond": "C-O", "radicals_formed": "COCNC(=O)c1cccc(C([O])=O)c1 + [CH3]", "bond_dissociation_enthalpy_ev": 3.832}
{"bond": "C-H", "radicals_formed": "CO[CH]NC(=O)c1cccc(C(=O)OC)c1 + [H]", "bond_dissociation_enthalpy_ev": 4.078}
{"bond": "C-N", "radicals_formed": "[CH2]OC + COC(=O)c1cccc(C([NH])=O)c1", "bond_dissociation_enthalpy_ev": 4.127}
{"bond": "C-H", "radicals_formed": "[CH2]OCNC(=O)c1cccc(C(=O)OC)c1 + [H]", "bond_dissociation_enthalpy_ev": 4.201}
{"bond": "C-N", "radicals_formed": "COC[NH] + COC(=O)c1cccc([C]=O)c1", "bond_dissociation_enthalpy_ev": 4.220}
{"bond": "C-H", "radicals_formed": "[CH2]OC(=O)c1cccc(C(=O)NCOC)c1 + [H]", "bond_dissociation_enthalpy_ev": 4.308}
{"bond": "C-O", "radicals_formed": "COCNC(=O)c1cccc([C]=O)c1 + C[O]", "bond_dissociation_enthalpy_ev": 4.387}
{"bond": "C-C", "radicals_formed": "COCN[C]=O + COC(=O)c1c[c]ccc1", "bond_dissociation_enthalpy_ev": 4.393}
{"bond": "N-H", "radicals_formed": "COC[N]C(=O)c1cccc(C(=O)OC)c1 + [H]", "bond_dissociation_enthalpy_ev": 4.672}
{"bond": "C-C", "radicals_formed": "COCNC(=O)c1c[c]ccc1 + CO[C]=O", "bond_dissociation_enthalpy_ev": 4.687}
{"bond": "C-H", "radicals_formed": "COCNC(=O)c1[c]ccc(C(=O)OC)c1 + [H]", "bond_dissociation_enthalpy_ev": 4.829}
{"bond": "C-H", "radicals_formed": "COCNC(=O)c1[c]c(C(=O)OC)ccc1 + [H]", "bond_dissociation_enthalpy_ev": 4.843}
{"bond": "C-H", "radicals_formed": "COCNC(=O)c1c[c]cc(C(=O)OC)c1 + [H]", "bond_dissociation_enthalpy_ev": 4.905}
{"bond": "C-H", "radicals_formed": "COCNC(=O)c1cc[c]c(C(=O)OC)c1 + [H]", "bond_dissociation_enthalpy_ev": 4.943}

COCNC(=O)c1cccc(C(C)(C)C)c1:

{"bond": "C-C", "radicals_formed": "COCNC(=O)c1cccc([C](C)C)c1 + [CH3]", "bond_dissociation_enthalpy_ev": 3.297}
{"bond": "C-O", "radicals_formed": "C[O] + [CH2]NC(=O)c1cccc(C(C)(C)C)c1", "bond_dissociation_enthalpy_ev": 3.564}
{"bond": "C-O", "radicals_formed": "[CH3] + CC(C)(C)c1cccc(C(=O)NC[O])c1", "bond_dissociation_enthalpy_ev": 3.663}
{"bond": "C-H", "radicals_formed": "CO[CH]NC(=O)c1cccc(C(C)(C)C)c1 + [H]", "bond_dissociation_enthalpy_ev": 4.085}
{"bond": "C-N", "radicals_formed": "[CH2]OC + CC(C)(C)c1cccc(C([NH])=O)c1", "bond_dissociation_enthalpy_ev": 4.101}
{"bond": "C-N", "radicals_formed": "COC[NH] + CC(C)(C)c1cccc([C]=O)c1", "bond_dissociation_enthalpy_ev": 4.192}
{"bond": "C-H", "radicals_formed": "[CH2]OCNC(=O)c1cccc(C(C)(C)C)c1 + [H]", "bond_dissociation_enthalpy_ev": 4.201}
{"bond": "C-C", "radicals_formed": "COCNC(=O)c1c[c]ccc1 + C[C](C)C", "bond_dissociation_enthalpy_ev": 4.292}
{"bond": "C-C", "radicals_formed": "COCN[C]=O + CC(C)(C)c1c[c]ccc1", "bond_dissociation_enthalpy_ev": 4.386}
{"bond": "C-H", "radicals_formed": "[CH2]C(C)(C)c1cccc(C(=O)NCOC)c1 + [H]", "bond_dissociation_enthalpy_ev": 4.435}
{"bond": "N-H", "radicals_formed": "COC[N]C(=O)c1cccc(C(C)(C)C)c1 + [H]", "bond_dissociation_enthalpy_ev": 4.648}
{"bond": "C-H", "radicals_formed": "COCNC(=O)c1[c]c(C(C)(C)C)ccc1 + [H]", "bond_dissociation_enthalpy_ev": 4.738}
{"bond": "C-H", "radicals_formed": "COCNC(=O)c1[c]ccc(C(C)(C)C)c1 + [H]", "bond_dissociation_enthalpy_ev": 4.808}
{"bond": "C-H", "radicals_formed": "COCNC(=O)c1cc[c]c(C(C)(C)C)c1 + [H]", "bond_dissociation_enthalpy_ev": 4.838}
{"bond": "C-H", "radicals_formed": "COCNC(=O)c1c[c]cc(C(C)(C)C)c1 + [H]", "bond_dissociation_enthalpy_ev": 4.882}

COCNC(=O)c1cccc(C(F)(F)F)c1:

{"bond": "C-O", "radicals_formed": "C[O] + [CH2]NC(=O)c1cccc(C(F)(F)F)c1", "bond_dissociation_enthalpy_ev": 3.563}
{"bond": "C-O", "radicals_formed": "[CH3] + [O]CNC(=O)c1cccc(C(F)(F)F)c1", "bond_dissociation_enthalpy_ev": 3.669}
{"bond": "C-H", "radicals_formed": "CO[CH]NC(=O)c1cccc(C(F)(F)F)c1 + [H]", "bond_dissociation_enthalpy_ev": 4.078}
{"bond": "C-N", "radicals_formed": "[CH2]OC + [NH]C(=O)c1cccc(C(F)(F)F)c1", "bond_dissociation_enthalpy_ev": 4.119}
{"bond": "C-H", "radicals_formed": "[CH2]OCNC(=O)c1cccc(C(F)(F)F)c1 + [H]", "bond_dissociation_enthalpy_ev": 4.204}
{"bond": "C-N", "radicals_formed": "COC[NH] + O=[C]c1cccc(C(F)(F)F)c1", "bond_dissociation_enthalpy_ev": 4.222}
{"bond": "C-C", "radicals_formed": "COCN[C]=O + FC(F)(F)c1c[c]ccc1", "bond_dissociation_enthalpy_ev": 4.374}
{"bond": "N-H", "radicals_formed": "COC[N]C(=O)c1cccc(C(F)(F)F)c1 + [H]", "bond_dissociation_enthalpy_ev": 4.666}
{"bond": "C-C", "radicals_formed": "COCNC(=O)c1c[c]ccc1 + F[C](F)F", "bond_dissociation_enthalpy_ev": 4.774}
{"bond": "C-H", "radicals_formed": "COCNC(=O)c1[c]ccc(C(F)(F)F)c1 + [H]", "bond_dissociation_enthalpy_ev": 4.830}
{"bond": "C-H", "radicals_formed": "COCNC(=O)c1[c]c(C(F)(F)F)ccc1 + [H]", "bond_dissociation_enthalpy_ev": 4.860}
{"bond": "C-H", "radicals_formed": "COCNC(=O)c1c[c]cc(C(F)(F)F)c1 + [H]", "bond_dissociation_enthalpy_ev": 4.922}
{"bond": "C-H", "radicals_formed": "COCNC(=O)c1cc[c]c(C(F)(F)F)c1 + [H]", "bond_dissociation_enthalpy_ev": 4.961}
{"bond": "C-F", "radicals_formed": "COCNC(=O)c1cccc([C](F)F)c1 + [F]", "bond_dissociation_enthalpy_ev": 5.168}